Geometry (computed, isolated molecules, Å, at the energy minimum):

13
C3H7NOS
H 0.2744 -1.0431 -2.3031
O 0.5099 -1.4645 1.1933
C 0.4917 1.5438 0.9814
H 0.2149 -2.5923 -1.4072
C -0.8173 1.0271 0.5236
H 0.9081 1.0703 1.8610
C 0.0091 -1.5260 -1.3663
H 0.7651 2.5733 0.8087
H -1.0355 -1.3524 -1.1148
H -1.5098 1.6750 0.0088
H -1.2341 0.2120 1.1011
N 0.4068 0.7299 -0.2360
S 1.0167 -0.8532 -0.0504

Structure: C[S@](=O)N1CC1

30
C12H15NO2
H 2.0845 -1.5216 -0.3552
C 0.6428 0.0311 -2.0648
C 1.8930 2.1445 0.8416
H 1.8438 3.1744 1.1666
O -1.5023 -2.0186 -0.0865
H -2.8484 -1.1976 2.0523
H 0.5110 0.8991 -2.7118
C 1.3003 1.7676 -0.3595
O 0.1655 -2.8141 -1.3380
H -3.3187 -1.1074 -0.3000
H -2.9549 0.4848 1.5683
C -0.7342 -0.5981 -1.8045
H -1.1909 -0.8279 -2.7699
C 2.6207 -0.1207 1.1805
C -0.6041 -1.9302 -1.0862
H -1.1427 0.9477 -0.3541
C 2.0279 -0.4946 -0.0206
H 3.0090 1.4852 2.5539
C -2.3130 -0.8299 0.0205
H 0.7944 2.5101 -0.9644
C 2.5499 1.1975 1.6191
H -0.5554 0.5917 1.6659
H -0.4653 -0.9901 2.0211
C 1.3500 0.4447 -0.8017
H 1.2419 -0.6999 -2.6083
C -2.3425 -0.4153 1.4865
H 3.1401 -0.8606 1.7731
C -1.6918 0.2024 -0.9274
N -1.0535 -0.1717 2.1054
H -2.4574 0.7175 -1.5022

Structure: NC[C@H]1C[C@@H](Cc2ccccc2)C(=O)O1

21
C9H7NO3S
H 3.1471 -1.9582 -0.4926
N 0.7012 -0.2097 -0.0094
H 1.6657 1.5315 2.0253
O 2.9417 0.1384 0.3579
S -1.0055 1.8626 -0.3809
C 0.1422 3.0795 1.5525
H -1.1897 -2.0913 1.1954
H -2.7059 -3.2448 -0.7887
H -1.7500 -2.1308 -3.0930
C -0.8722 3.2229 0.6529
C -1.1312 -1.9263 0.1348
C -0.2737 -1.0872 -0.4920
H -1.5595 4.0441 0.5457
O -0.4694 -1.1038 -1.8388
C 0.8246 1.8374 1.4273
C 0.3005 1.0733 0.4258
C 2.0369 -0.5552 -0.0257
C -1.4732 -1.9903 -2.0652
C -1.9187 -2.5213 -0.8999
H 0.3912 3.8265 2.2896
O 2.1979 -1.7972 -0.5210

Structure: O=C(O)N(c1ccco1)c1cccs1

30
C12H12O6
O -0.4535 -3.2631 1.9828
H -1.1660 -2.4874 -0.2629
H -0.2026 -4.6686 3.4045
C -0.5645 1.9951 0.4695
C -0.5367 -1.9547 1.7301
C 2.3095 0.6063 -1.2352
C 0.7437 -1.5826 -0.3450
H -1.2999 3.2646 -3.1003
C -0.6325 -1.6886 0.2504
O 1.4317 1.0015 -0.2137
H 2.6347 1.4408 -1.8555
C -1.9871 3.1909 -1.0709
C 1.7204 -0.4434 -2.1684
C -0.2590 -3.5876 3.3659
H -2.8863 3.7561 -1.2664
C 0.3267 1.7339 -0.5709
H -1.1530 -0.7481 0.0827
C -1.0972 2.9162 -2.0976
H -2.4035 2.9273 1.0222
H -0.3424 1.6088 1.4549
O 2.0662 -0.6023 -3.2949
O -0.5238 -1.0944 2.5706
H 0.7387 1.9798 -2.6799
H 0.6632 -3.1390 3.7244
H -1.0925 -3.2212 3.9587
C -1.7148 2.7241 0.2145
C 0.0670 2.1848 -1.8595
O 0.6605 -1.1637 -1.6517
O 1.7784 -1.8568 0.1829
H 3.1746 0.1715 -0.7414

Structure: COC(=O)CC(=O)OC(=O)COc1ccccc1

29
C14H12ClFO
H -1.5627 -0.8349 -0.9803
C 0.1349 1.5536 0.1785
H 2.6168 -1.7303 -1.1066
H 1.6337 0.0758 -2.5384
C 1.3857 -3.1768 -0.1236
C -0.9594 2.3424 -0.1758
H 2.1166 0.9317 -0.2801
C -1.9305 1.9639 1.9675
C 1.6078 -1.9896 -0.8112
Cl -0.2008 -4.9826 1.1070
F -2.9357 2.1643 2.8358
H -2.8550 3.1657 0.4630
C 0.5563 -1.1317 -1.1321
H -1.9783 -2.9506 0.2351
H -0.8472 0.7375 3.3398
C -2.0013 2.5557 0.7185
H 2.2019 -3.8408 0.1195
C 0.0897 -3.5070 0.2480
H 1.0156 0.3603 1.7276
O 1.5401 2.4087 -1.6143
C 1.2273 1.2709 -0.8228
H -0.0609 0.5209 -2.3523
H -0.9905 2.7953 -1.1573
C -0.8616 1.1776 2.3539
C 0.1737 0.9799 1.4468
C 0.8244 0.1784 -1.8149
C -0.9771 -2.6749 -0.0611
C -0.7345 -1.4916 -0.7478
H 1.7708 3.1282 -1.0223

Structure: O[C@H](Cc1ccc(Cl)cc1)c1ccc(F)cc1

16
C5H6F4O
F 2.3571 -0.7650 -0.8713
H -0.2323 -0.4856 -2.1273
C 1.4086 -1.1554 0.0698
F -2.3010 1.5447 -0.4244
F -1.9929 0.1993 1.2292
O 0.3277 -1.7185 -0.5646
H 0.4346 -0.2077 1.7101
C 0.8913 0.0841 0.7659
H -1.5203 -0.9801 -1.0111
C -0.1702 0.5797 -0.2243
F -1.0932 2.1565 1.2547
H 0.2178 1.3869 -0.8407
C -1.3931 1.1196 0.4637
C -0.4843 -0.6613 -1.0838
H 1.8748 -1.9068 0.6991
H 1.6755 0.8095 0.9551

Structure: F[C@H]1C[C@H](C(F)(F)F)CO1